**Computed conformers of CCOC(=O)[C@]1(N)CN1 (gas phase, atoms numbered as in the SMILES, hydrogens last, machine-learned potential, ±0.1 kcal/mol)**

| conformer | shape | relative energy (kcal/mol) |
| --- | --- | --- |
| 1 | C1-C2-O3-C4 178°; C2-O3-C4-O5 -1°; O3-C4-C6-N7 -2°; C4-C6-N7-H15 53° | 0.00 |
| 2 | C1-C2-O3-C4 -83°; C2-O3-C4-O5 -2°; O3-C4-C6-N7 -2°; C4-C6-N7-H15 53° | 0.08 |
| 3 | C1-C2-O3-C4 179°; C2-O3-C4-O5 1°; O3-C4-C6-N7 28°; C4-C6-N7-H15 -67° | 0.29 |
| 4 | C1-C2-O3-C4 179°; C2-O3-C4-O5 2°; O3-C4-C6-N7 -169°; C4-C6-N7-H15 91° | 0.33 |
| 5 | C1-C2-O3-C4 -83°; C2-O3-C4-O5 -2°; O3-C4-C6-N7 173°; C4-C6-N7-H15 38° | 0.62 |